## Computed isomers (isolated molecules, 298.15 K)

### C15H15N3S (±3 kJ/mol)

isomer	enthalpy above the lowest of these (kJ/mol)
C#Cc1ccccc1[C@@H](Cc1cccc(S)n1)NN	244.8
C(#C[C@@H]1SCCc2ccccc21)CNc1ncc[nH]1	158.7
c1ncc2ccc(CNCCc3ccsc3)cc2n1	27.9
CCc1nncn1CSc1ccc2ccccc2c1	11.1
NCc1cc(CSc2cnc3ccccc3c2)c[nH]1	0.0

### C9H8BN5O8S (±1.4 kJ/mol)

isomer	enthalpy above the lowest of these (kJ/mol)
COc1csc(/C(=N/OC(=O)O)B(O)O)c1C(=O)Nc1nnno1	13.3
COc1csc(/C(=N\OC(=O)O)B(O)O)c1C(=O)Nc1nnno1	0.0

### C10H20NO2PS2 (±1.1 kJ/mol)

isomer	enthalpy above the lowest of these (kJ/mol)
CSCOC(=O)[C@@H]1C[C@@H](SC)N(P(C)C)C1	2.3
CSCOC(=O)[C@@H]1C[C@H](SC)N(P(C)C)C1	0.0